Bonds broken and formed (computed, isolated molecules, 298.15 K, bond dissociation enthalpies in kcal/mol, from a machine-learned potential, ±0.6 kcal/mol):

O=Cc1ccc(C(F)F)cc1 + chlorine, ClCl -> hydrogen chloride, Cl + O=Cc1ccc(C(F)F)c(Cl)c1
Broken: H-C in O=Cc1ccc(C(F)F)cc1 113.6, Cl-Cl in chlorine, ClCl 57.8
Formed: H-Cl in hydrogen chloride, Cl 103.0, C-Cl in O=Cc1ccc(C(F)F)c(Cl)c1 96.0
ΔH = 171.4 - 199.0 = -27.6 kcal/mol